# Effects of one substituent, calculated (gas phase, 298.15 K, ±2 kJ/mol)

## Bond dissociation enthalpy

substituent: molecule; product; bond dissociation enthalpy (kJ/mol)
bromo: Sc1cccnc1Br; Sc1cc[c]nc1Br + [H]; 455.9
aminomethyl: NCc1ncccc1S; NCc1n[c]ccc1S + [H]; 451.3
methylsulfonyl: CS(=O)(=O)c1ncccc1S; CS(=O)(=O)c1n[c]ccc1S + [H]; 457.0
fluoro: Fc1ncccc1S; Fc1n[c]ccc1S + [H]; 458.6
ethynyl: C#Cc1ncccc1S; C#Cc1n[c]ccc1S + [H]; 451.7
mercapto: Sc1cccnc1S; Sc1cc[c]nc1S + [H]; 453.1
vinyl: C=Cc1ncccc1S; C=Cc1n[c]ccc1S + [H]; 448.0
hydroxymethyl: OCc1ncccc1S; OCc1n[c]ccc1S + [H]; 456.7
trifluoromethyl: FC(F)(F)c1ncccc1S; FC(F)(F)c1n[c]ccc1S + [H]; 454.9
acetamido: CC(=O)Nc1ncccc1S; CC(=O)Nc1n[c]ccc1S + [H]; 453.3
chloro: Sc1cccnc1Cl; Sc1cc[c]nc1Cl + [H]; 455.9
cyclopropyl: Sc1cccnc1C1CC1; Sc1cc[c]nc1C1CC1 + [H]; 448.5
methoxy: COc1ncccc1S; COc1n[c]ccc1S + [H]; 455.5
nitro: O=[N+]([O-])c1ncccc1S; O=[N+]([O-])c1n[c]ccc1S + [H]; 458.5
acetyl: CC(=O)c1ncccc1S; CC(=O)c1n[c]ccc1S + [H]; 450.8
acetoxy: CC(=O)Oc1ncccc1S; CC(=O)Oc1n[c]ccc1S + [H]; 454.8
hydroxy: Oc1ncccc1S; Oc1n[c]ccc1S + [H]; 457.8
carboxy: O=C(O)c1ncccc1S; O=C(O)c1n[c]ccc1S + [H]; 458.2
methyl: Cc1ncccc1S; Cc1n[c]ccc1S + [H]; 450.2
phenyl: Sc1cccnc1-c1ccccc1; Sc1cc[c]nc1-c1ccccc1 + [H]; 450.0

substituent: molecule; product; bond dissociation enthalpy (kJ/mol)
bromo: O=C(O)c1ccc2nc(Br)[nH]c2c1; O=C(O)c1[c]c2[nH]c(Br)nc2cc1 + [H]; 481.5
acetamido: CC(=O)Nc1nc2ccc(C(=O)O)cc2[nH]1; CC(=O)Nc1nc2ccc(C(=O)O)[c]c2[nH]1 + [H]; 480.7
cyclopropyl: O=C(O)c1ccc2nc(C3CC3)[nH]c2c1; O=C(O)c1[c]c2[nH]c(C3CC3)nc2cc1 + [H]; 479.4
dimethylamino: CN(C)c1nc2ccc(C(=O)O)cc2[nH]1; CN(C)c1nc2ccc(C(=O)O)[c]c2[nH]1 + [H]; 479.6
trifluoromethyl: O=C(O)c1ccc2nc(C(F)(F)F)[nH]c2c1; O=C(O)c1[c]c2[nH]c(C(F)(F)F)nc2cc1 + [H]; 481.7
methylthio: CSc1nc2ccc(C(=O)O)cc2[nH]1; CSc1nc2ccc(C(=O)O)[c]c2[nH]1 + [H]; 480.4
vinyl: C=Cc1nc2ccc(C(=O)O)cc2[nH]1; C=Cc1nc2ccc(C(=O)O)[c]c2[nH]1 + [H]; 480.0
aminomethyl: NCc1nc2ccc(C(=O)O)cc2[nH]1; NCc1nc2ccc(C(=O)O)[c]c2[nH]1 + [H]; 479.4
isopropyl: CC(C)c1nc2ccc(C(=O)O)cc2[nH]1; CC(C)c1nc2ccc(C(=O)O)[c]c2[nH]1 + [H]; 479.3
ethynyl: C#Cc1nc2ccc(C(=O)O)cc2[nH]1; C#Cc1nc2ccc(C(=O)O)[c]c2[nH]1 + [H]; 480.7
hydroxymethyl: O=C(O)c1ccc2nc(CO)[nH]c2c1; O=C(O)c1[c]c2[nH]c(CO)nc2cc1 + [H]; 479.8
amino: Nc1nc2ccc(C(=O)O)cc2[nH]1; Nc1nc2ccc(C(=O)O)[c]c2[nH]1 + [H]; 480.1
acetyl: CC(=O)c1nc2ccc(C(=O)O)cc2[nH]1; CC(=O)c1nc2ccc(C(=O)O)[c]c2[nH]1 + [H]; 481.1
methylsulfonyl: CS(=O)(=O)c1nc2ccc(C(=O)O)cc2[nH]1; CS(=O)(=O)c1nc2ccc(C(=O)O)[c]c2[nH]1 + [H]; 481.9
phenyl: O=C(O)c1ccc2nc(-c3ccccc3)[nH]c2c1; O=C(O)c1[c]c2[nH]c(-c3ccccc3)nc2cc1 + [H]; 479.9
tert-butyl: CC(C)(C)c1nc2ccc(C(=O)O)cc2[nH]1; CC(C)(C)c1nc2ccc(C(=O)O)[c]c2[nH]1 + [H]; 478.6
formyl: O=Cc1nc2ccc(C(=O)O)cc2[nH]1; O=Cc1nc2ccc(C(=O)O)[c]c2[nH]1 + [H]; 481.5
fluoro: O=C(O)c1ccc2nc(F)[nH]c2c1; O=C(O)c1[c]c2[nH]c(F)nc2cc1 + [H]; 481.8
carbamoyl: NC(=O)c1nc2ccc(C(=O)O)cc2[nH]1; NC(=O)c1nc2ccc(C(=O)O)[c]c2[nH]1 + [H]; 481.2
mercapto: O=C(O)c1ccc2nc(S)[nH]c2c1; O=C(O)c1[c]c2[nH]c(S)nc2cc1 + [H]; 480.8

## Proton affinity

substituent: molecule; product; proton affinity (kJ/mol)
carboxy: CSCOC(=O)C(O)C(=O)O; CSCOC(=O)C([OH2+])C(=O)O; 806.5
benzyl: CSCOC(=O)C(O)Cc1ccccc1; CSCOC(=O)C([OH2+])Cc1ccccc1; 843.5
formyl: CSCOC(=O)C(O)C=O; CSCOC(=O)C([OH2+])C=O; 804.2
cyclopropyl: CSCOC(=O)C(O)C1CC1; CSCOC(=O)C([OH2+])C1CC1; 825.9
methoxycarbonyl: COC(=O)C(O)C(=O)OCSC; COC(=O)C([OH2+])C(=O)OCSC; 820.6
phenyl: CSCOC(=O)C(O)c1ccccc1; CSCOC(=O)C([OH2+])c1ccccc1; 832.5
methylsulfonyl: CSCOC(=O)C(O)S(C)(=O)=O; CSCOC(=O)C([OH2+])S(C)(=O)=O; 785.7
hydroxymethyl: CSCOC(=O)C(O)CO; CSCOC(=O)C([OH2+])CO; 822.8
acetyl: CSCOC(=O)C(O)C(C)=O; CSCOC(=O)C([OH2+])C(C)=O; 824.5